Geometry, calculated (gas phase, Å, at the energy minimum)

50
C19H28N2O
H 4.301 -1.508 1.166
C 1.123 -2.199 -1.231
C -0.739 0.103 -1.581
H 1.726 0.031 -2.733
H -1.734 -1.780 -1.567
H -1.247 2.326 0.030
H 3.995 -0.364 -2.818
C 4.382 -0.898 -0.891
C -4.888 3.155 1.666
H -6.871 2.464 2.124
H 2.732 0.291 0.597
H -1.569 -1.113 -3.179
H -0.225 0.771 -2.276
C 0.712 0.270 2.035
C 0.264 0.938 0.713
H -2.815 3.512 1.212
H -4.082 -0.546 1.769
H 3.445 -2.597 0.078
H -0.844 2.465 1.754
H 4.744 0.087 -0.556
C 2.385 -0.750 0.527
C 0.196 -2.120 -2.449
H 0.985 -1.876 1.731
H 1.026 1.651 0.383
H -0.177 -0.004 2.604
N 3.496 -0.785 -2.047
H 1.264 1.001 2.632
O -2.054 0.870 1.249
H 2.264 -1.117 2.655
C -3.276 1.416 1.461
C -5.842 2.189 1.933
H 0.768 -1.738 -3.297
H 2.452 0.987 -1.440
N -5.562 0.879 1.971
H 0.636 -2.761 -0.428
C -4.309 0.513 1.739
H -5.164 4.200 1.647
H 5.251 -1.485 -1.188
C -1.045 -1.251 -2.231
C 1.463 -0.791 -0.713
C 2.263 -0.042 -1.790
C 0.099 -0.163 -0.336
C 3.657 -1.547 0.285
C -0.990 1.759 0.930
H 2.022 -2.740 -1.516
C 1.595 -0.974 1.805
C -3.571 2.771 1.422
H -0.117 -3.127 -2.729
H -1.682 0.582 -1.314
H -0.445 -0.954 0.193
SMILES: c1cncc(OC[C@H]2CC[C@H]3CCNC[C@@]34CCCC[C@H]24)c1

50
C19H28N2O
H -2.494 -1.735 -2.313
H -1.892 0.218 1.656
C -1.103 0.491 -2.094
H -1.228 -2.209 1.723
C 0.178 0.438 1.597
H -2.528 1.631 -0.127
H -1.470 -3.074 0.230
H 1.170 -1.085 -2.453
N 3.412 1.496 3.955
H 0.100 3.487 4.132
H 0.760 -3.265 -1.447
H 1.290 -0.320 -0.881
C -0.704 1.677 -1.233
C 1.032 2.942 4.094
H -0.956 2.606 -1.750
C 2.359 1.158 3.201
H -2.408 -1.003 -0.171
H -0.963 1.523 -3.976
C -1.407 -1.920 -2.347
H -1.238 -2.929 -1.975
C -0.909 -2.251 0.677
C 0.582 -2.596 0.599
H 0.377 1.696 -1.071
C -1.220 -0.578 -4.345
N -0.879 -1.842 -3.703
C 0.787 -1.115 -1.436
C 3.289 2.539 4.770
H -2.310 -0.435 -4.409
C 1.149 1.852 3.233
H 2.067 4.127 5.551
H -2.203 0.503 -2.127
C -0.729 -0.862 -1.455
H -1.237 2.462 0.721
H 0.455 0.555 -3.600
O 0.061 1.550 2.483
H 0.729 -3.613 0.966
H 2.498 0.303 2.555
C 2.119 3.289 4.872
H 0.377 -0.454 2.190
H 1.020 0.604 0.921
C -1.147 0.316 0.860
H -1.230 -2.614 -4.252
C -1.456 1.602 0.089
H -0.825 -0.585 -5.360
H 1.163 -1.952 1.260
C 1.140 -2.462 -0.813
H 2.225 -2.580 -0.792
C -0.635 0.576 -3.543
H 4.157 2.787 5.366
C -1.322 -0.946 -0.028
SMILES: c1cncc(OC[C@H]2CC[C@H]3CCNC[C@@]34CCCC[C@@H]24)c1

32
C13H15N3O
H -0.163 3.244 -2.610
C -0.480 2.215 -2.522
H 2.024 -0.663 -2.254
C -1.559 -0.648 2.232
C 0.937 -1.323 2.264
H 2.238 1.101 2.187
H -0.659 -2.287 1.173
H 1.045 -0.691 3.149
C -0.890 1.711 -1.291
H -0.140 1.752 -4.593
C 2.154 0.634 1.213
N 2.687 1.332 0.215
C 2.045 -0.333 -1.224
N 2.632 0.845 -1.025
C -0.523 -1.765 2.121
C -1.488 0.389 1.131
H -1.526 -1.423 -2.366
H -1.444 -0.128 3.186
H -2.285 1.128 1.241
H 1.002 -2.045 -0.446
H -0.730 -2.492 2.906
C -1.261 0.376 -1.232
H 1.547 -2.211 2.445
H -0.531 0.915 1.152
C -1.229 -0.382 -2.408
N -0.840 0.099 -3.581
C -0.465 1.385 -3.629
H -2.556 -1.090 2.229
C 1.474 -1.100 -0.212
H -0.900 2.346 -0.418
C 1.516 -0.603 1.076
O -1.632 -0.291 -0.109
SMILES: c1cncc(OCCCCc2ccnnc2)c1